Deprotonation enthalpies (computed, gas phase, 298.15 K, machine-learned potential, ±0.5 kcal/mol):

COCC(=C=O)CCC#N

ion formed: atom, deprotonation enthalpy (kcal/mol)
COCC(=C=O)C[CH-]C#N: C, 366.5

COCC(=C=O)CCO

COCC(=C=O)CC[O-]: O, 369.2